**Computed proton affinities (gas phase, 298.15 K, ±2 kJ/mol)**

**c1ccc(OCSSCOc2ccccc2)cc1**

ion formed: atom, proton affinity (kJ/mol)
c1ccc(OCSSC[OH+]c2ccccc2)cc1: O, 880
c1ccc(OCS[SH+]COc2ccccc2)cc1: S, 810

**CC(=O)OCCCCCl**

CC(=[OH+])OCCCCCl: O, 845
CC(=O)[OH+]CCCCCl: O, 797

**c1cc2c(o1)OCCC2**

c1cc2c(o1)[OH+]CCC2: O, 764

**CCC1CCC(C(C)(C)C)CC1OC**

CCC1CCC(C(C)(C)C)CC1[OH+]C: O, 851

**N#Cc1cncc(S)c1**

N#Cc1c[nH+]cc(S)c1: N, 874
[NH+]#Cc1cncc(S)c1: N, 789
N#Cc1cncc([SH2+])c1: S, 722

**C=CC1CCC(SC)CC1**

C=CC1CCC([SH+]C)CC1: S, 863